Geometry, computed (gas phase, Å, at the energy minimum)

21
C6H10BrN3Si
Br 0.7713 0.5545 4.6116
H 2.5433 0.6225 -0.2046
C 2.0348 0.0616 -0.9892
H -0.0201 2.5059 -1.8646
C -0.2883 -0.3701 0.8818
Si 0.1936 0.2731 -0.8377
N -0.8948 -1.2242 3.3981
H 2.3906 0.4246 -1.9543
H 0.2137 2.6252 -0.1176
N -1.4929 -1.8190 2.3670
N 0.3082 0.2242 1.9262
H 2.3227 -0.9859 -0.8961
C -0.7251 -0.7386 -2.1050
C -0.2937 2.0666 -0.9043
H -1.3683 2.1928 -0.7703
H -1.7118 -1.9201 0.3421
H -0.4690 -1.7968 -2.0369
H -1.8060 -0.6424 -1.9914
C -1.1980 -1.4029 1.1403
H -0.4703 -0.4035 -3.1114
C -0.0399 -0.2475 3.1164
SMILES: C[Si](C)(C)c1cnnc(Br)n1